Conformers, computed (isolated molecules, atoms numbered as in the SMILES, hydrogens last, from a machine-learned potential, ±0.4 kJ/mol):

Cl[C@]12CCC[C@@H]1C[C@H](/N=C/C1CCSCC1)CNC2

conformer: shape | relative energy (kJ/mol)
1: C7-C8-N9-C10 112°; N9-C10-C11-C12 2°; C10 on C11 equatorial | 0.00
2: C7-C8-N9-C10 121°; N9-C10-C11-C12 -120°; C10 on C11 equatorial | 1.26
3: C7-C8-N9-C10 117°; N9-C10-C11-C12 -119°; C10 on C11 equatorial | 2.03
4: C7-C8-N9-C10 -60°; N9-C10-C11-C12 125°; C10 on C11 equatorial | 9.97
5: C7-C8-N9-C10 -70°; N9-C10-C11-C12 -4°; C10 on C11 axial | 11.52

Cl[C@]12CCC[C@H]1CC2

conformer: shape; relative energy (kJ/mol)
1: differs in other angles; 0.00
2: differs in other angles; 4.90